# Isomers of C12H20FNO2, computed (isolated molecules, 298.15 K, ±0.011 eV)

isomer,relative enthalpy (eV)
CC(=O)[C@@H]1C[C@@H](C)CN[C@H]2COCC[C@]21F,0.090
CC(=O)[C@@H]1C[C@@H](C)CN[C@@H]2COCC[C@@]21F,0.039
CC(=O)[C@@H]1C[C@H](C)CN[C@@H]2COCC[C@]21F,0.000
CC(=O)[C@@H]1C[C@@H](C)CN[C@@H]2COCC[C@]21F,0.057